**Conformers (computed, gas phase, atoms numbered as in the SMILES, hydrogens last, from a machine-learned potential, ±0.4 kJ/mol)**

**C[C@H](S)Nc1ccc2c(c1)C[C@@H](C)[C@H](NN)C2**

{"conformer": "1", "shape": "C1-C2-S3-H22 47°; C1-C2-N4-C5 -174°; C2-N4-C5-C6 -165°; C12-C14-N15-N16 171°; C14-N15-N16-H35 -30°", "relative_energy_kj_per_mol": 0.00}
{"conformer": "2", "shape": "C1-C2-S3-H22 -51°; C1-C2-N4-C5 -87°; C2-N4-C5-C6 15°; C12-C14-N15-N16 170°; C14-N15-N16-H35 -30°", "relative_energy_kj_per_mol": 5.25}
{"conformer": "3", "shape": "C1-C2-S3-H22 49°; C1-C2-N4-C5 -173°; C2-N4-C5-C6 19°; C12-C14-N15-N16 176°; C14-N15-N16-H35 -86°", "relative_energy_kj_per_mol": 5.43}
{"conformer": "4", "shape": "C1-C2-S3-H22 179°; C1-C2-N4-C5 -65°; C2-N4-C5-C6 157°; C12-C14-N15-N16 173°; C14-N15-N16-H35 155°", "relative_energy_kj_per_mol": 5.87}
{"conformer": "5", "shape": "C1-C2-S3-H22 178°; C1-C2-N4-C5 -61°; C2-N4-C5-C6 -30°; C12-C14-N15-N16 93°; C14-N15-N16-H35 -86°", "relative_energy_kj_per_mol": 6.63}

**C[C@H]1Cc2cc(N[C@H](C)S)ccc2C[C@@H]1NN**

{"conformer": "1", "shape": "C5-C6-N7-C8 -152°; C6-N7-C8-C9 -177°; N7-C8-S10-H30 -55°; C14-C15-N16-N17 -178°; C15-N16-N17-H37 -152°", "relative_energy_kj_per_mol": 0.00}
{"conformer": "2", "shape": "C5-C6-N7-C8 -156°; C6-N7-C8-C9 -176°; N7-C8-S10-H30 -54°; C14-C15-N16-N17 62°; C15-N16-N17-H37 86°", "relative_energy_kj_per_mol": 0.60}
{"conformer": "3", "shape": "C5-C6-N7-C8 -161°; C6-N7-C8-C9 -174°; N7-C8-S10-H30 170°; C14-C15-N16-N17 68°; C15-N16-N17-H37 30°", "relative_energy_kj_per_mol": 4.06}
{"conformer": "4", "shape": "C5-C6-N7-C8 -163°; C6-N7-C8-C9 -173°; N7-C8-S10-H30 171°; C14-C15-N16-N17 63°; C15-N16-N17-H37 151°", "relative_energy_kj_per_mol": 7.52}
{"conformer": "5", "shape": "C5-C6-N7-C8 -17°; C6-N7-C8-C9 -154°; N7-C8-S10-H30 58°; C14-C15-N16-N17 -73°; C15-N16-N17-H37 -30°", "relative_energy_kj_per_mol": 9.64}

**O=C(CN1CCc2ccc(F)cc2C1)c1ccccn1**

{"conformer": "1", "shape": "O1-C2-C3-N4 -3°; C2-C3-N4-C5 73°; O1-C2-C15-C16 -1°", "relative_energy_kj_per_mol": 0.00}
{"conformer": "2", "shape": "O1-C2-C3-N4 1°; C2-C3-N4-C5 -63°; O1-C2-C15-C16 1°", "relative_energy_kj_per_mol": 0.65}
{"conformer": "3", "shape": "O1-C2-C3-N4 102°; C2-C3-N4-C5 -82°; O1-C2-C15-C16 -10°", "relative_energy_kj_per_mol": 0.77}
{"conformer": "4", "shape": "O1-C2-C3-N4 94°; C2-C3-N4-C5 -68°; O1-C2-C15-C16 -17°", "relative_energy_kj_per_mol": 2.29}
{"conformer": "5", "shape": "O1-C2-C3-N4 -5°; C2-C3-N4-C5 -162°; O1-C2-C15-C16 0°", "relative_energy_kj_per_mol": 5.63}

**CO[C@](N)(O)Cc1ccc(C(F)(F)F)cc1**

{"conformer": "1", "shape": "C1-O2-C3-N4 176°; O2-C3-N4-H20 160°; O2-C3-O5-H22 77°; O2-C3-C6-C7 -168°; C3-C6-C7-C8 -77°", "relative_energy_kj_per_mol": 0.00}
{"conformer": "2", "shape": "C1-O2-C3-N4 59°; O2-C3-N4-H20 -166°; O2-C3-O5-H22 -66°; O2-C3-C6-C7 66°; C3-C6-C7-C8 -81°", "relative_energy_kj_per_mol": 1.42}
{"conformer": "3", "shape": "C1-O2-C3-N4 69°; O2-C3-N4-H20 172°; O2-C3-O5-H22 85°; O2-C3-C6-C7 62°; C3-C6-C7-C8 -95°", "relative_energy_kj_per_mol": 2.87}
{"conformer": "4", "shape": "C1-O2-C3-N4 50°; O2-C3-N4-H20 -158°; O2-C3-O5-H22 -54°; O2-C3-C6-C7 -69°; C3-C6-C7-C8 -102°", "relative_energy_kj_per_mol": 3.35}
{"conformer": "5", "shape": "C1-O2-C3-N4 -61°; O2-C3-N4-H20 -67°; O2-C3-O5-H22 -27°; O2-C3-C6-C7 179°; C3-C6-C7-C8 -79°", "relative_energy_kj_per_mol": 4.78}

**N#C/C(Cc1ccco1)=N/O**

{"conformer": "1", "shape": "C2-C3-C4-C5 14°; C3-C4-C5-C6 -111°; C3-N10-O11-H17 178°", "relative_energy_kj_per_mol": 0.00}
{"conformer": "2", "shape": "C2-C3-C4-C5 67°; C3-C4-C5-C6 -110°; C3-N10-O11-H17 179°", "relative_energy_kj_per_mol": 0.55}
{"conformer": "3", "shape": "C2-C3-C4-C5 93°; C3-C4-C5-C6 110°; C3-N10-O11-H17 -179°", "relative_energy_kj_per_mol": 1.68}
{"conformer": "4", "shape": "C2-C3-C4-C5 -80°; C3-C4-C5-C6 -57°; C3-N10-O11-H17 178°", "relative_energy_kj_per_mol": 4.03}

**CC(=O)C[C@H](Cl)CCc1ccc(Cl)cc1**

{"conformer": "1", "shape": "C1-C2-C4-C5 -172°; C2-C4-C5-Cl6 -167°; C4-C5-C7-C8 -177°; C5-C7-C8-C9 57°; C7-C8-C9-C10 -109°", "relative_energy_kj_per_mol": 0.00}
{"conformer": "2", "shape": "C1-C2-C4-C5 -174°; C2-C4-C5-Cl6 -167°; C4-C5-C7-C8 -177°; C5-C7-C8-C9 55°; C7-C8-C9-C10 65°", "relative_energy_kj_per_mol": 0.10}
{"conformer": "3", "shape": "C1-C2-C4-C5 -45°; C2-C4-C5-Cl6 -58°; C4-C5-C7-C8 -178°; C5-C7-C8-C9 57°; C7-C8-C9-C10 -103°", "relative_energy_kj_per_mol": 3.62}
{"conformer": "4", "shape": "C1-C2-C4-C5 -165°; C2-C4-C5-Cl6 -153°; C4-C5-C7-C8 -63°; C5-C7-C8-C9 79°; C7-C8-C9-C10 -143°", "relative_energy_kj_per_mol": 4.27}
{"conformer": "5", "shape": "C1-C2-C4-C5 127°; C2-C4-C5-Cl6 -67°; C4-C5-C7-C8 -176°; C5-C7-C8-C9 177°; C7-C8-C9-C10 -91°", "relative_energy_kj_per_mol": 4.66}